## Geometry, calculated (isolated molecules, Å, at the energy minimum)

42
C16H21NO3S
N -0.347 1.752 0.881
H -2.889 -1.445 0.638
H -0.575 -1.583 0.227
C -2.796 -1.863 1.630
H 1.304 3.201 -1.148
H 4.929 2.310 -3.215
O -1.005 0.799 3.258
C 0.286 -0.178 -1.159
S 3.577 0.487 -2.755
C -0.076 -0.614 0.243
C 0.557 2.430 -1.346
C -1.310 0.067 2.338
C 3.861 2.208 -3.041
C -0.588 2.539 -0.323
H 3.565 2.769 -2.159
H -2.518 -3.370 5.176
O 4.215 0.138 -1.516
H -1.524 2.224 -0.802
H 2.071 -1.430 -1.353
O 3.912 -0.228 -3.954
H -1.928 0.464 0.350
H -0.620 -0.027 -1.756
C -1.938 -1.764 3.882
C -3.469 -3.039 1.940
H -0.719 3.582 -0.039
H 3.304 2.521 -3.920
H -1.350 -1.246 4.625
C -3.365 -3.585 3.214
H -4.072 -3.527 1.187
C -2.598 -2.947 4.185
C 1.200 1.059 -1.284
H -3.883 -4.503 3.451
H -0.588 2.247 1.727
H 0.837 -0.716 0.836
C 1.317 -0.970 -1.993
C -2.025 -1.218 2.600
C 1.827 0.389 -2.525
H 0.156 2.618 -2.346
C -0.972 0.445 0.903
H 1.353 0.679 -3.463
H 0.958 -1.688 -2.724
H 1.925 1.013 -0.469

Structure: CS(=O)(=O)[C@H]1C[C@H]2C[C@@H](C(=O)c3ccccc3)NCC[C@@H]21

28
C11H6F2N6O3
N 3.774 -0.853 -2.961
C -1.093 -0.327 -0.208
F 0.120 1.476 3.638
C -3.157 0.078 1.521
O 1.205 -0.610 -0.554
H -2.436 -1.513 -1.381
C -3.373 -0.713 0.391
O -0.160 -0.783 -2.346
N -1.996 0.669 1.778
C -2.319 -0.912 -0.491
H 3.988 -0.490 0.202
O 0.267 2.209 -0.700
N 2.475 -0.836 -2.612
H -3.954 0.243 2.233
N 0.858 2.082 0.548
C -0.980 0.480 0.932
F 1.101 -0.291 2.824
C 0.007 -0.582 -1.173
N 4.473 -0.715 -1.872
H 1.738 -0.933 -3.288
C 0.901 1.038 2.631
H 1.858 1.553 2.672
C 3.637 -0.608 -0.805
C 2.357 -0.684 -1.278
N -5.694 -1.787 -0.023
H 0.808 2.880 -1.125
C -4.656 -1.307 0.159
C 0.251 1.237 1.289

Structure: N#Cc1cnc(/C(=N\O)C(F)F)c(C(=O)Oc2cnn[nH]2)c1

25
C11H11NOS
H 0.358 -2.694 0.212
C -0.619 -0.437 -1.239
H -2.079 0.392 3.166
C -0.727 -0.836 1.912
C -1.121 0.432 2.618
H 1.235 1.859 0.410
H -1.005 -1.443 -1.143
C 0.170 0.114 -0.226
C -0.921 0.288 -2.383
C 0.351 2.153 -1.518
H 2.743 -2.105 2.364
C 0.499 -0.678 1.019
H -0.534 -1.581 2.692
S 1.764 -2.965 2.061
O -0.452 1.436 2.633
H 1.246 -0.113 1.580
C 1.108 -2.034 0.650
H 1.895 -1.903 -0.089
C -0.739 2.342 -3.706
N -0.987 2.949 -4.660
C -0.432 1.588 -2.525
H -1.590 -1.200 1.347
H 0.719 3.162 -1.630
H -1.529 -0.143 -3.165
C 0.645 1.416 -0.380

Structure: N#Cc1ccc([C@H](CS)CC=O)cc1